Computed bond strengths (isolated molecules, 298.15 K, machine-learned potential, ±0.02 eV)

**CC(=O)NCC(N)CO**

{"bond": "N-H", "radicals_formed": "CC(=O)[N]CC(N)CO + [H]", "bond_dissociation_enthalpy_ev": 4.627}
{"bond": "O-H", "radicals_formed": "CC(=O)NCC(N)C[O] + [H]", "bond_dissociation_enthalpy_ev": 4.621}
{"bond": "N-H", "radicals_formed": "CC(=O)NCC([NH])CO + [H]", "bond_dissociation_enthalpy_ev": 4.278}
{"bond": "C-H", "radicals_formed": "[CH2]C(=O)NCC(N)CO + [H]", "bond_dissociation_enthalpy_ev": 4.269}
{"bond": "C-N", "radicals_formed": "CC([NH])=O + [CH2]C(N)CO", "bond_dissociation_enthalpy_ev": 4.244}
{"bond": "C-H", "radicals_formed": "CC(=O)N[CH]C(N)CO + [H]", "bond_dissociation_enthalpy_ev": 4.213}
{"bond": "C-O", "radicals_formed": "[CH2]C(N)CNC(C)=O + [OH]", "bond_dissociation_enthalpy_ev": 4.211}
{"bond": "C-N", "radicals_formed": "C[C]=O + [NH]CC(N)CO", "bond_dissociation_enthalpy_ev": 4.197}
{"bond": "C-H", "radicals_formed": "CC(=O)NCC(N)[CH]O + [H]", "bond_dissociation_enthalpy_ev": 4.149}
{"bond": "C-H", "radicals_formed": "CC(=O)NC[C](N)CO + [H]", "bond_dissociation_enthalpy_ev": 4.014}
{"bond": "C-C", "radicals_formed": "[CH3] + NC(CO)CN[C]=O", "bond_dissociation_enthalpy_ev": 3.903}
{"bond": "C-N", "radicals_formed": "CC(=O)NC[CH]CO + [NH2]", "bond_dissociation_enthalpy_ev": 3.797}
{"bond": "C-C", "radicals_formed": "CC(=O)NC[CH]N + [CH2]O", "bond_dissociation_enthalpy_ev": 3.549}
{"bond": "C-C", "radicals_formed": "[CH2]NC(C)=O + N[CH]CO", "bond_dissociation_enthalpy_ev": 3.478}

**CC(=O)OCC(C)CO**

{"bond": "O-H", "radicals_formed": "CC(=O)OCC(C)C[O] + [H]", "bond_dissociation_enthalpy_ev": 4.664}
{"bond": "C-H", "radicals_formed": "[CH2]C(CO)COC(C)=O + [H]", "bond_dissociation_enthalpy_ev": 4.443}
{"bond": "C-O", "radicals_formed": "C[C]=O + CC(C[O])CO", "bond_dissociation_enthalpy_ev": 4.443}
{"bond": "C-H", "radicals_formed": "CC(=O)O[CH]C(C)CO + [H]", "bond_dissociation_enthalpy_ev": 4.376}
{"bond": "C-H", "radicals_formed": "[CH2]C(=O)OCC(C)CO + [H]", "bond_dissociation_enthalpy_ev": 4.275}
{"bond": "C-H", "radicals_formed": "CC(=O)OCC(C)[CH]O + [H]", "bond_dissociation_enthalpy_ev": 4.236}
{"bond": "C-O", "radicals_formed": "[CH2]C(C)COC(C)=O + [OH]", "bond_dissociation_enthalpy_ev": 4.223}
{"bond": "C-H", "radicals_formed": "C[C](CO)COC(C)=O + [H]", "bond_dissociation_enthalpy_ev": 4.219}
{"bond": "C-C", "radicals_formed": "[CH3] + CC(CO)CO[C]=O", "bond_dissociation_enthalpy_ev": 4.134}
{"bond": "C-O", "radicals_formed": "CC([O])=O + [CH2]C(C)CO", "bond_dissociation_enthalpy_ev": 4.000}
{"bond": "C-C", "radicals_formed": "[CH2]OC(C)=O + C[CH]CO", "bond_dissociation_enthalpy_ev": 3.973}
{"bond": "C-C", "radicals_formed": "CC(=O)OC[CH]CO + [CH3]", "bond_dissociation_enthalpy_ev": 3.919}
{"bond": "C-C", "radicals_formed": "C[CH]COC(C)=O + [CH2]O", "bond_dissociation_enthalpy_ev": 3.854}